## Calculated reaction enthalpies from bond strengths (isolated molecules, 298.15 K, bond dissociation enthalpies in kcal/mol, from a machine-learned potential, ±0.5 kcal/mol)

Cc1cnc(F)s1 + ClCl (chlorine) → Fc1ncc(Cl)s1 + CCl (chloromethane); broken C-C in Cc1cnc(F)s1 109.9, Cl-Cl in ClCl (chlorine) 57.8; formed C-Cl in Fc1ncc(Cl)s1 97.5, C-Cl in CCl (chloromethane) 83.6; ΔH 167.7 - 181.1 = -13.4 kcal/mol

Cc1cncnc1CN + ClCl (chlorine) → Cc1cnc(Cl)nc1CN + Cl (hydrogen chloride); broken C-H in Cc1cncnc1CN 108.8, Cl-Cl in ClCl (chlorine) 57.8; formed C-Cl in Cc1cnc(Cl)nc1CN 93.8, H-Cl in Cl (hydrogen chloride) 103.0; ΔH 166.6 - 196.8 = -30.2 kcal/mol

Cc1cnn(C)n1 + F (hydrogen fluoride) → CF (fluoromethane) + Cn1nccn1; broken C-C in Cc1cnn(C)n1 111.4, F-H in F (hydrogen fluoride) 136.3; formed C-F in CF (fluoromethane) 110.3, C-H in Cn1nccn1 119.7; ΔH 247.7 - 230.0 = 17.7 kcal/mol

Cc1cnnc(C#N)c1 + F (hydrogen fluoride) → CF (fluoromethane) + N#Cc1cccnn1; broken C-C in Cc1cnnc(C#N)c1 104.6, F-H in F (hydrogen fluoride) 136.3; formed C-F in CF (fluoromethane) 110.3, C-H in N#Cc1cccnn1 112.3; ΔH 240.9 - 222.6 = 18.3 kcal/mol

Cc1cnnc(C=O)c1 + O (water) → Cc1cnnc(C(=O)O)c1 + [H][H] (hydrogen); broken C-H in Cc1cnnc(C=O)c1 94.0, O-H in O (water) 118.6; formed C-O in Cc1cnnc(C(=O)O)c1 113.5, H-H in [H][H] (hydrogen) 104.1; ΔH 212.6 - 217.6 = -5.0 kcal/mol

Cc1cnncn1 + Cl (hydrogen chloride) → Clc1cnncn1 + C (methane); broken C-C in Cc1cnncn1 99.4, Cl-H in Cl (hydrogen chloride) 103.0; formed C-Cl in Clc1cnncn1 90.2, C-H in C (methane) 104.7; ΔH 202.4 - 194.9 = 7.5 kcal/mol